## Electron affinities of radicals (calculated, gas phase, 298.15 K, from a machine-learned potential, ±2 kJ/mol)

radical: anion; electron affinity (kJ/mol)
- CN([CH]C(=O)O)C(=O)CC=O: CN([CH-]C(=O)O)C(=O)CC=O; 237.4
- CN(CC([O])=O)C(=O)CC=O: CN(CC(=O)[O-])C(=O)CC=O; 405.4
- CN(CC(=O)O)C(=O)[CH]C=O: CN(CC(=O)O)C(=O)[CH-]C=O; 335.7
- COC(=O)[CH]C=C=O: COC(=O)[CH-]C=C=O; 145.0
- [CH2]C(=O)Nc1ccnc(CO)c1: [CH2-]C(=O)Nc1ccnc(CO)c1; 229.5
- CC(=O)[N]c1ccnc(CO)c1: CC(=O)[N-]c1ccnc(CO)c1; 324.6
- CC(=O)Nc1ccnc(C[O])c1: CC(=O)Nc1ccnc(C[O-])c1; 223.9